**Isomers of C9H15N2P (calculated, isolated molecules, 298.15 K, from a machine-learned potential, ±2 kJ/mol)**

isomer: enthalpy above the lowest of these (kJ/mol)
CCc1cccnc1NP(C)C: 0.0
CP(C)C[C@@H](N)c1ccncc1: 63.4
CN(C)c1cccnc1P(C)C: 113.3
CN(C)C[P@@H]c1ccc(N)cc1: 126.5